Geometry, computed (gas phase, Å, at the energy minimum)

31
C13H16OS
C 2.8519 0.7286 -1.7121
C -0.2663 1.8210 1.4063
H -0.1920 2.8186 1.8519
H -1.6992 -3.1080 1.7736
H -1.4733 -0.7712 2.5169
H 2.3815 1.9048 1.5374
H 1.3870 -2.5703 -0.8158
H -2.2995 0.5845 -1.4514
H -2.0462 2.1758 0.2633
C 0.6572 1.8055 0.2032
S 2.9705 -1.0843 -1.7301
H 1.9025 1.0391 -2.1340
H 0.5889 -1.0766 -1.3407
C -1.7118 1.4968 1.0458
H 4.0540 1.1197 0.0680
H -2.2500 -3.6136 -0.5875
C -1.8326 -2.3039 1.0634
C -2.3210 -1.5449 -1.1641
C -2.1435 -2.5882 -0.2625
C -1.8768 0.0717 0.5826
H 0.1167 1.1245 2.1553
C 2.1002 1.6743 0.5166
C -1.7040 -0.9838 1.4798
H -2.5611 -1.7572 -2.1967
O 0.2172 1.9026 -0.9269
C -2.1836 -0.2254 -0.7439
C 1.4608 -1.4856 -0.8353
C 3.0472 1.2236 -0.3208
H 1.4995 -1.1171 0.1885
H 3.6630 1.0700 -2.3540
H -2.3374 1.6691 1.9231

Structure: CSC/C=C\C(=O)CCc1ccccc1

20
C6H11NOS
H 0.0665 -2.1481 -0.5280
O -1.1698 0.6808 -0.0419
H 0.1822 1.8072 2.5099
S 0.7697 -1.5066 -2.7448
H 1.8326 0.2925 1.2575
C 1.6574 0.1720 -0.8165
C 1.1545 0.3580 0.4145
H -2.1242 2.1771 2.0923
C -0.2512 0.6780 0.7560
C 0.9185 0.1885 -2.1090
H 2.7134 -0.0613 -0.8953
H 1.4989 0.7148 -2.8659
H -1.3104 -1.6500 -1.5387
H -0.0663 0.6332 -2.0221
C -0.3661 -2.1872 -1.5258
C -0.4918 0.9956 2.2253
H -2.4740 0.6175 2.2471
H -0.1636 0.1266 2.8031
H -0.5282 -3.2261 -1.8026
N -1.8481 1.3376 2.5849

Structure: CSC/C=C\C(=O)CN

25
C8H13NO2S
H -2.5143 0.2877 1.8071
N 2.0817 0.5826 0.1133
H 3.9917 2.5994 1.3141
H -0.8442 -0.4409 -2.4240
C 4.0872 1.5388 1.0882
H -2.8224 0.8837 0.1582
O -0.1423 -0.6603 0.7876
H -1.8995 -2.0937 0.8438
H 5.1279 1.3391 0.8504
C -0.0402 -0.4356 -0.4058
H -4.0459 1.1044 1.4201
C -2.6599 -2.0761 0.0717
H -3.0513 -3.0804 -0.0856
H -2.8130 -1.6820 -2.0672
H 1.6556 -0.3743 -1.7023
C -1.0507 -0.7928 -1.4204
C -3.2726 0.4392 1.0436
H 1.8040 0.2983 1.0376
H 0.8650 1.1673 -1.4889
S -4.0904 -1.1130 0.6419
O 3.5769 1.5617 -1.2527
H 3.7917 0.9637 1.9630
C 3.2475 1.2315 -0.1256
C 1.1815 0.2673 -0.9533
C -2.1641 -1.5153 -1.2148

Structure: CSC/C=C\C(=O)CNC(C)=O

22
C7H12OS2
H 1.2991 2.1840 1.6401
H -2.0526 0.3938 2.7230
H 0.3755 -3.2522 -3.0807
C 0.6973 2.8232 2.2819
C 0.9827 -0.5561 -2.0896
H 1.3552 3.4128 2.9155
H -1.3942 -3.1781 -3.1983
S -0.5020 -1.0098 -3.0187
H 0.0022 -0.8297 1.9111
C -0.4491 -0.0042 1.3722
H 1.8374 -1.1375 -2.4279
O 1.2220 -1.7797 -0.0719
C 0.7354 -0.8109 -0.6228
C -0.1677 0.1378 0.0728
H 0.0903 3.4943 1.6770
H -0.6043 -2.9810 -1.6212
H -1.8154 1.6424 1.4920
H -0.5942 0.9489 -0.5053
S -0.3368 1.8445 3.3817
H 1.1446 0.5027 -2.2892
C -0.5214 -2.7803 -2.6866
C -1.3041 0.9350 2.1447

Structure: CSC/C=C/C(=O)CSC

28
C12H14OS
C -1.5166 -2.8663 -0.4642
O 0.7767 -1.5853 -1.9144
C 0.7214 -2.0627 0.4227
S -2.9287 -1.8401 0.0388
C -0.1833 3.1419 0.7292
H -0.5940 3.4263 -1.3596
C 0.4974 2.3767 1.6692
C 1.1848 -1.3511 -0.7930
H -0.7945 3.9745 1.0470
C 1.4007 0.9884 -0.0937
H 2.9053 -0.5128 0.2051
H -1.3437 -0.0466 0.3995
H -2.9781 0.5156 0.0185
C 2.1767 -0.2224 -0.5516
C -0.4330 -2.7360 0.5490
C -0.0699 2.8336 -0.6231
H 1.3620 -1.9764 1.2918
H 0.7908 1.5115 -2.0809
H 1.8138 0.7134 1.9939
H -1.9314 -0.0906 -1.2811
C -2.2116 -0.2123 -0.2368
H -0.6583 -3.1661 1.5185
H -1.1920 -2.5850 -1.4600
H 0.4172 2.6125 2.7210
H -1.8995 -3.8859 -0.4828
C 1.2849 1.3057 1.2583
H 2.6883 -0.0222 -1.4904
C 0.7145 1.7620 -1.0307

Structure: CSC/C=C\C(=O)Cc1ccccc1

19
C7H8N2O2
H -0.3547 -2.1123 0.7679
C 1.8284 1.3622 -0.9151
O -2.5350 -0.1303 0.7232
N 2.4757 1.2569 2.5120
C 2.1193 1.7412 1.5247
H -0.0622 0.4486 0.8338
C 1.6726 2.3292 0.2649
C -2.1531 -1.1569 0.1999
H 2.2706 3.2085 0.0410
H -0.5393 -1.9904 -0.9787
O 2.5852 1.6451 -1.8179
N -3.0024 -2.1355 -0.2041
H 1.2243 -0.5135 -1.7937
H 0.6286 2.6268 0.3673
H -2.6674 -3.0104 -0.5572
C 1.0338 0.1240 -0.9393
C -0.6796 -1.4517 -0.0419
H -3.9754 -2.0400 0.0228
C 0.1307 -0.2014 -0.0095

Structure: N#CCC(=O)/C=C/CC(N)=O